Tautomers (calculated, gas phase, 298.15 K, from a machine-learned potential, ±0.7 kcal/mol):

{"tautomer_a": "CC(=O)Nc1cccc(C=C[N+](=O)[O-])c1", "tautomer_b": "C=C(O)Nc1cccc(C=C=[N+]([O-])O)c1", "delta_h_a_to_b_kcal_per_mol": 62.2, "delta_g_a_to_b_kcal_per_mol": 62.4}
{"tautomer_a": "CC(=O)Nc1cccc(C=C[N+](=O)[O-])c1", "tautomer_b": "C=C(O)Nc1cccc(C=C[N+](=O)[O-])c1", "delta_h_a_to_b_kcal_per_mol": 24.3, "delta_g_a_to_b_kcal_per_mol": 24.8}
{"tautomer_a": "CC(=O)Nc1cccc(C=C[N+](=O)[O-])c1", "tautomer_b": "CC(O)=Nc1cccc(C=C=[N+]([O-])O)c1", "delta_h_a_to_b_kcal_per_mol": 47.8, "delta_g_a_to_b_kcal_per_mol": 47.8}
{"tautomer_a": "CC(=O)Nc1cccc(C=C[N+](=O)[O-])c1", "tautomer_b": "CC(=O)Nc1cccc(C=C=[N+]([O-])O)c1", "delta_h_a_to_b_kcal_per_mol": 38.7, "delta_g_a_to_b_kcal_per_mol": 38.2}
{"tautomer_a": "CC(=O)Nc1cccc(C=Cc2ccncc2)c1", "tautomer_b": "C=C(O)Nc1cccc(C=Cc2ccncc2)c1", "delta_h_a_to_b_kcal_per_mol": 24.3, "delta_g_a_to_b_kcal_per_mol": 25.1}
{"tautomer_a": "CC(=O)Nc1cccc(C=Cc2ccncc2)c1", "tautomer_b": "CC(O)=Nc1cccc(C=Cc2ccncc2)c1", "delta_h_a_to_b_kcal_per_mol": 10.2, "delta_g_a_to_b_kcal_per_mol": 10.6}
{"tautomer_a": "CC(=O)OC=Cc1cccc(C2CC2)c1", "tautomer_b": "C=C(O)OC=Cc1cccc(C2CC2)c1", "delta_h_a_to_b_kcal_per_mol": 26.7, "delta_g_a_to_b_kcal_per_mol": 26.8}
{"tautomer_a": "CC(=O)Oc1cccc(C=CCC#N)c1", "tautomer_b": "C=C(O)Oc1cccc(C=CCC#N)c1", "delta_h_a_to_b_kcal_per_mol": 25.3, "delta_g_a_to_b_kcal_per_mol": 25.8}
{"tautomer_a": "CC(=O)Oc1cccc(C=CCC(=O)O)c1", "tautomer_b": "CC(=O)Oc1cccc(C=CC=C(O)O)c1", "delta_h_a_to_b_kcal_per_mol": 19.4, "delta_g_a_to_b_kcal_per_mol": 19.2}
{"tautomer_a": "CC(=O)Oc1cccc(C=CCC(=O)O)c1", "tautomer_b": "C=C(O)Oc1cccc(C=CC=C(O)O)c1", "delta_h_a_to_b_kcal_per_mol": 44.7, "delta_g_a_to_b_kcal_per_mol": 45.1}
{"tautomer_a": "CC(=O)Oc1cccc(C=CCC(=O)O)c1", "tautomer_b": "C=C(O)Oc1cccc(C=CCC(=O)O)c1", "delta_h_a_to_b_kcal_per_mol": 24.9, "delta_g_a_to_b_kcal_per_mol": 25.4}
{"tautomer_a": "CC(=O)Oc1cccc(C=Cc2ccncc2)c1", "tautomer_b": "C=C(O)Oc1cccc(C=Cc2ccncc2)c1", "delta_h_a_to_b_kcal_per_mol": 24.4, "delta_g_a_to_b_kcal_per_mol": 24.8}
{"tautomer_a": "CC(C)(C)c1cccc(C=CO)c1", "tautomer_b": "CC(C)(C)c1cccc(CC=O)c1", "delta_h_a_to_b_kcal_per_mol": -5.3, "delta_g_a_to_b_kcal_per_mol": -5.9}
{"tautomer_a": "CC=Cc1cccc(OC(C)=O)c1", "tautomer_b": "C=C(O)Oc1cccc(C=CC)c1", "delta_h_a_to_b_kcal_per_mol": 24.2, "delta_g_a_to_b_kcal_per_mol": 24.8}
{"tautomer_a": "CCC=Cc1cccc(OC(C)=O)c1", "tautomer_b": "C=C(O)Oc1cccc(C=CCC)c1", "delta_h_a_to_b_kcal_per_mol": 24.4, "delta_g_a_to_b_kcal_per_mol": 24.9}
{"tautomer_a": "CCc1cccc(C=CCC(=O)O)c1", "tautomer_b": "CCc1cccc(C=CC=C(O)O)c1", "delta_h_a_to_b_kcal_per_mol": 19.6, "delta_g_a_to_b_kcal_per_mol": 19.4}
{"tautomer_a": "COCC=Cc1cccc(C(C)=O)c1", "tautomer_b": "C=C(O)c1cccc(C=CCOC)c1", "delta_h_a_to_b_kcal_per_mol": 12.5, "delta_g_a_to_b_kcal_per_mol": 12.9}
{"tautomer_a": "COCC=Cc1cccc(OC(C)=O)c1", "tautomer_b": "C=C(O)Oc1cccc(C=CCOC)c1", "delta_h_a_to_b_kcal_per_mol": 24.4, "delta_g_a_to_b_kcal_per_mol": 24.9}